Conformers (computed, isolated molecules, atoms numbered as in the SMILES, hydrogens last, from a machine-learned potential, ±0.1 kcal/mol):

CC(=O)[C@H]1CC[C@H]2SCNC[C@@H](N(C)C)[C@]21B(O)O

conformer: shape, energy above the lowest (kcal/mol)
- 1: C1-C2-C4-C5 10°; C11-C12-N13-C14 48°; C12-C16-B17-O18 -106°; C16-B17-O18-H41 179°; C16-B17-O19-H42 -1°; hydrogen bond N10-H···O18 2.19 Å; hydrogen bond O19-H···O3 1.74 Å, 0.00
- 2: C1-C2-C4-C5 7°; C11-C12-N13-C14 -73°; C12-C16-B17-O18 -110°; C16-B17-O18-H41 179°; C16-B17-O19-H42 1°; hydrogen bond O19-H···O3 1.80 Å, 1.37
- 3: C1-C2-C4-C5 15°; C11-C12-N13-C14 -91°; C12-C16-B17-O18 -95°; C16-B17-O18-H41 0°; C16-B17-O19-H42 -4°; hydrogen bond O19-H···O3 1.73 Å, 4.36
- 4: C1-C2-C4-C5 119°; C11-C12-N13-C14 -85°; C12-C16-B17-O18 -142°; C16-B17-O18-H41 2°; C16-B17-O19-H42 176°, 11.14

CC(=O)[C@H]1CCC[C@H](C(=O)Nc2ncc3[nH]cnc3n2)O1

- 1: C1-C2-C4-C5 -149°; C7-C8-C9-O10 7°; C8-C9-N11-C12 -14°; C9-N11-C12-N13 158°; C2 on C4 equatorial; C9 on C8 axial, 0.00
- 2: C1-C2-C4-C5 -155°; C7-C8-C9-O10 -107°; C8-C9-N11-C12 15°; C9-N11-C12-N13 -6°; C2 on C4 equatorial; C9 on C8 axial, 1.28
- 3: C1-C2-C4-C5 -105°; C7-C8-C9-O10 27°; C8-C9-N11-C12 179°; C9-N11-C12-N13 179°; C2 on C4 equatorial; C9 on C8 axial, 1.38
- 4: C1-C2-C4-C5 -163°; C7-C8-C9-O10 -99°; C8-C9-N11-C12 9°; C9-N11-C12-N13 174°; C2 on C4 axial; C9 on C8 equatorial, 2.19
- 5: C1-C2-C4-C5 -167°; C7-C8-C9-O10 -100°; C8-C9-N11-C12 10°; C9-N11-C12-N13 -3°; C2 on C4 axial; C9 on C8 equatorial, 2.88

CC(=O)[C@H]1CCC[C@@H](C(=O)Nc2ncc3[nH]cnc3n2)O1

- 1: C1-C2-C4-C5 -108°; C7-C8-C9-O10 -60°; C8-C9-N11-C12 179°; C9-N11-C12-N13 1°; C2 on C4 equatorial; C9 on C8 equatorial; hydrogen bond N11-H···O21 2.01 Å, 0.00
- 2: C1-C2-C4-C5 -106°; C7-C8-C9-O10 98°; C8-C9-N11-C12 -7°; C9-N11-C12-N13 -173°; C2 on C4 equatorial; C9 on C8 equatorial, 0.71
- 3: C1-C2-C4-C5 60°; C7-C8-C9-O10 -58°; C8-C9-N11-C12 -178°; C9-N11-C12-N13 -17°; C2 on C4 equatorial; C9 on C8 equatorial; hydrogen bond N11-H···O21 2.02 Å, 2.81
- 4: C1-C2-C4-C5 60°; C7-C8-C9-O10 -59°; C8-C9-N11-C12 -178°; C9-N11-C12-N13 173°; C2 on C4 equatorial; C9 on C8 equatorial; hydrogen bond N11-H···O21 2.01 Å, 2.89

CC(=O)[C@H]1CCC[C@H](C(C)(C)CC(N)=O)N1

- 1: C1-C2-C4-C5 44°; C7-C8-C9-C10 52°; C8-C9-C12-C13 -73°; C9-C12-C13-N14 91°; C12-C13-N14-H36 -10°; C2 on C4 axial; C9 on C8 equatorial; hydrogen bond N14-H···O3 1.99 Å, 0.00
- 2: C1-C2-C4-C5 43°; C7-C8-C9-C10 159°; C8-C9-C12-C13 57°; C9-C12-C13-N14 -100°; C12-C13-N14-H36 26°; C2 on C4 axial; C9 on C8 equatorial; hydrogen bond N14-H···N16 2.27 Å, 1.08
- 3: C1-C2-C4-C5 43°; C7-C8-C9-C10 48°; C8-C9-C12-C13 78°; C9-C12-C13-N14 -103°; C12-C13-N14-H36 178°; C2 on C4 axial; C9 on C8 equatorial; hydrogen bond N14-H···O3 2.09 Å, 1.89
- 4: C1-C2-C4-C5 43°; C7-C8-C9-C10 -60°; C8-C9-C12-C13 49°; C9-C12-C13-N14 85°; C12-C13-N14-H36 -12°; C2 on C4 axial; C9 on C8 equatorial, 2.46
- 5: C1-C2-C4-C5 -167°; C7-C8-C9-C10 -53°; C8-C9-C12-C13 -52°; C9-C12-C13-N14 159°; C12-C13-N14-H36 -14°; C2 on C4 axial; C9 on C8 equatorial, 2.62

CC(=O)[C@H]1CCC[C@](C)(/N=C/c2[nH]cc(/C=N/O)c2C)S1

- 1: C1-C2-C4-C5 -82°; C7-C8-N10-C11 -139°; N10-C11-C12-N13 1°; C14-C15-C16-N17 180°; C16-N17-O18-H39 180°; C2 on C4 equatorial; C9 on C8 equatorial; N10 on C8 axial, 0.00
- 2: C1-C2-C4-C5 -79°; C7-C8-N10-C11 -136°; N10-C11-C12-N13 2°; C14-C15-C16-N17 -1°; C16-N17-O18-H39 180°; C2 on C4 equatorial; C9 on C8 equatorial; N10 on C8 axial, 0.86
- 3: C1-C2-C4-C5 -179°; C7-C8-N10-C11 -103°; N10-C11-C12-N13 1°; C14-C15-C16-N17 1°; C16-N17-O18-H39 -180°; C2 on C4 axial; C9 on C8 axial; N10 on C8 equatorial, 3.09
- 4: C1-C2-C4-C5 -86°; C7-C8-N10-C11 70°; N10-C11-C12-N13 -2°; C14-C15-C16-N17 0°; C16-N17-O18-H39 -180°; C2 on C4 equatorial; C9 on C8 equatorial; N10 on C8 axial, 5.03
- 5: C1-C2-C4-C5 159°; C7-C8-N10-C11 -166°; N10-C11-C12-N13 -1°; C14-C15-C16-N17 180°; C16-N17-O18-H39 179°, 5.76

CC(=O)[C@H]1CCC[C@@](C)(/N=C/c2[nH]cc(/C=N\O)c2C)S1

- 1: C1-C2-C4-C5 -180°; C7-C8-N10-C11 121°; N10-C11-C12-N13 1°; C14-C15-C16-N17 0°; C16-N17-O18-H39 180°; C2 on C4 equatorial; C9 on C8 axial; N10 on C8 equatorial, 0.00
- 2: C1-C2-C4-C5 -82°; C7-C8-N10-C11 -127°; N10-C11-C12-N13 1°; C14-C15-C16-N17 0°; C16-N17-O18-H39 180°; C2 on C4 equatorial; C9 on C8 axial; N10 on C8 equatorial, 1.88
- 3: C1-C2-C4-C5 162°; C7-C8-N10-C11 131°; N10-C11-C12-N13 4°; C14-C15-C16-N17 -141°; C16-N17-O18-H39 177°, 4.22
- 4: C1-C2-C4-C5 -81°; C7-C8-N10-C11 163°; N10-C11-C12-N13 -1°; C14-C15-C16-N17 141°; C16-N17-O18-H39 -178°; C2 on C4 equatorial; C9 on C8 axial; N10 on C8 equatorial, 5.02
- 5: C1-C2-C4-C5 -175°; C7-C8-N10-C11 -74°; N10-C11-C12-N13 -1°; C14-C15-C16-N17 1°; C16-N17-O18-H39 179°, 6.11